## Isomers (calculated, gas phase, 298.15 K)

### C7H10ClN5O (±0.01 eV)

isomer: enthalpy above the lowest of these (eV)
C[C@]1(Cl)c2nn[nH]c2[C@H](C(N)=O)[C@@H]1N: 0.227
C[C@]1(Cl)c2nn[nH]c2[C@@H](C(N)=O)[C@H]1N: 0.213
C[C@]1(Cl)c2nn[nH]c2[C@@H](C(N)=O)[C@@H]1N: 0.118
C[C@]1(Cl)c2nn[nH]c2[C@H](C(N)=O)[C@H]1N: 0.000

### C12H16F3O3PS (±0.013 eV)

C#COCC[C@]1(P(C)C)[C@H](S)[C@@]1(C(=O)CO)C(F)(F)F: 0.070
C#COCC[C@]1(P(C)C)[C@H](S)[C@]1(C(=O)CO)C(F)(F)F: 0.029
C#COCC[C@]1(P(C)C)[C@@H](S)[C@]1(C(=O)CO)C(F)(F)F: 0.027
C#COCC[C@]1(P(C)C)[C@@H](S)[C@@]1(C(=O)CO)C(F)(F)F: 0.000

### C15H19N3O2S (±0.013 eV)

C#C[C@]12CCNCC[C@H]1[C@@H](C(=O)Oc1nccs1)NCC2: 0.172
C#C[C@]12CCNCC[C@@H]1[C@H](C(=O)Oc1nccs1)NCC2: 0.156
C#C[C@]12CCNCC[C@H]1[C@H](C(=O)Oc1nccs1)NCC2: 0.034
C#C[C@]12CCNCC[C@@H]1[C@@H](C(=O)Oc1nccs1)NCC2: 0.000

### C9H12N2O3S (±0.03 eV)

CS(=O)(=O)C[C@H](N=O)c1ccc(N)cc1: 2.379
CS(=O)(=O)CNC(=O)Cc1ccncc1: 0.019
CS(=O)(=O)CC(=O)NCc1ccncc1: 0.000